Distorted molecules: calculated positions (Å) and forces (eV/Å, ±0.009); atoms in the order of the SMILES, hydrogens last

**CC(C)/C(Cc1cccs1)=N\O**

Energy above the relaxed shape: 0.293 eV

| atom | x (Å) | y (Å) | z (Å) | Fx (eV/Å) | Fy (eV/Å) | Fz (eV/Å) |
| --- | --- | --- | --- | --- | --- | --- |
| C1 | -1.755 | 1.287 | -0.601 | -0.003 | 1.344 | 0.978 |
| C2 | -0.350 | 1.657 | -0.048 | -1.277 | 0.581 | -1.038 |
| C3 | -0.226 | 1.371 | 1.409 | -0.867 | -2.004 | 1.683 |
| C4 | 0.720 | 1.013 | -0.843 | 0.563 | -0.602 | -0.200 |
| C5 | 0.561 | -0.345 | -1.487 | -0.032 | -0.371 | -0.065 |
| C6 | 0.427 | -1.447 | -0.441 | -1.398 | -0.166 | -1.301 |
| C7 | -0.662 | -2.301 | -0.258 | 1.271 | 0.651 | 0.587 |
| C8 | -0.427 | -3.207 | 0.820 | -0.693 | -0.123 | -0.448 |
| C9 | 0.803 | -3.028 | 1.375 | -0.054 | -1.120 | 0.788 |
| S10 | 1.687 | -1.817 | 0.609 | 0.862 | 0.374 | 0.397 |
| N11 | 1.892 | 1.502 | -0.974 | 0.328 | -0.094 | -0.385 |
| O12 | 2.032 | 2.734 | -0.328 | 1.815 | 0.654 | -0.280 |
| H13 | -1.853 | 1.547 | -1.653 | 0.030 | -0.208 | -0.049 |
| H14 | -2.009 | 0.265 | -0.405 | 0.028 | -0.653 | -0.155 |
| H15 | -2.513 | 1.882 | -0.048 | 0.440 | -0.221 | -0.330 |
| H16 | -0.216 | 2.730 | -0.187 | -0.044 | 0.054 | -0.055 |
| H17 | 0.744 | 1.622 | 1.832 | 0.041 | -0.039 | -0.169 |
| H18 | -0.999 | 1.879 | 2.012 | 0.289 | 0.057 | -0.429 |
| H19 | -0.434 | 0.255 | 1.595 | 0.514 | 1.456 | -0.195 |
| H20 | -0.349 | -0.373 | -2.113 | 0.405 | 0.027 | 0.246 |
| H21 | 1.440 | -0.522 | -2.145 | -0.560 | 0.115 | 0.468 |
| H22 | -1.571 | -2.227 | -0.817 | -0.263 | -0.016 | -0.245 |
| H23 | -1.140 | -3.974 | 1.130 | 0.330 | 0.346 | -0.020 |
| H24 | 1.215 | -3.634 | 2.180 | 0.030 | 0.364 | -0.268 |
| H25 | 2.972 | 2.975 | -0.572 | -1.756 | -0.409 | 0.486 |

**COC(C)(OC)C(C)C**

Energy above the relaxed shape: 5.828 eV

| atom | x (Å) | y (Å) | z (Å) | Fx (eV/Å) | Fy (eV/Å) | Fz (eV/Å) |
| --- | --- | --- | --- | --- | --- | --- |
| C1 | 0.721 | -0.235 | 2.102 | 0.986 | -5.857 | 5.377 |
| O2 | -0.273 | 0.304 | 1.446 | -2.876 | 2.554 | -1.652 |
| C3 | -0.192 | 0.436 | 0.086 | 4.608 | -1.749 | -1.428 |
| C4 | -1.261 | 1.202 | -0.559 | -4.697 | -1.643 | 10.033 |
| O5 | 1.151 | 1.095 | -0.286 | -2.052 | 1.361 | 2.530 |
| C6 | 1.027 | 2.496 | 0.233 | 1.066 | -2.645 | 2.468 |
| C7 | 0.085 | -0.979 | -0.529 | 4.634 | 0.456 | 3.358 |
| C8 | -0.863 | -1.971 | -0.126 | -4.902 | -1.498 | -1.199 |
| C9 | 0.543 | -0.967 | -1.884 | -4.288 | 4.730 | -4.176 |
| H10 | 0.698 | -1.546 | 2.079 | 0.606 | 3.409 | -0.617 |
| H11 | 1.750 | 0.141 | 2.099 | -0.431 | 0.087 | -0.762 |
| H12 | 0.344 | -0.230 | 3.189 | 0.928 | 0.522 | -1.195 |
| H13 | -1.064 | 1.138 | -1.446 | 2.482 | 1.291 | -9.924 |
| H14 | -2.133 | 0.460 | -0.617 | 0.456 | 1.157 | 0.878 |
| H15 | -1.546 | 2.104 | 0.039 | 0.282 | -0.679 | -1.316 |
| H16 | 0.668 | 2.611 | 1.359 | -0.360 | -0.459 | -2.697 |
| H17 | 0.618 | 2.957 | -0.587 | -1.827 | 1.929 | -0.979 |
| H18 | 1.993 | 2.884 | 0.352 | 1.769 | 0.235 | -0.255 |
| H19 | 1.128 | -1.428 | -0.077 | -1.949 | 1.687 | -0.116 |
| H20 | -1.828 | -1.679 | -0.772 | 1.216 | -0.893 | 1.813 |
| H21 | -1.094 | -2.213 | 0.930 | 0.013 | 1.450 | -0.299 |
| H22 | -0.693 | -2.992 | -0.416 | 0.782 | -0.374 | -1.013 |
| H23 | 0.568 | -1.882 | -2.281 | 1.478 | -3.645 | -1.394 |
| H24 | 1.237 | -0.147 | -2.212 | -0.539 | -1.425 | 0.537 |
| H25 | -0.601 | -0.735 | -2.713 | 2.614 | -0.002 | 2.029 |

**Fc1ccc([C@H]2CCC=C[C@H]2C(F)F)cc1**

Energy above the relaxed shape: 1.538 eV

| atom | x (Å) | y (Å) | z (Å) | Fx (eV/Å) | Fy (eV/Å) | Fz (eV/Å) |
| --- | --- | --- | --- | --- | --- | --- |
| F1 | -3.244 | 2.274 | -3.207 | -1.370 | 1.033 | -1.526 |
| C2 | -2.561 | 1.629 | -2.327 | 3.289 | -2.469 | 0.638 |
| C3 | -2.741 | 1.844 | -0.981 | -0.542 | 0.428 | -2.223 |
| C4 | -1.964 | 1.170 | -0.113 | -1.119 | -0.847 | 4.294 |
| C5 | -1.027 | 0.228 | -0.468 | 0.666 | 1.481 | -1.001 |
| C6 | -0.198 | -0.381 | 0.572 | -1.048 | -2.105 | 1.313 |
| C7 | 0.306 | -1.747 | 0.148 | 3.674 | 1.023 | 1.024 |
| C8 | 0.965 | -2.496 | 1.321 | 1.015 | -0.463 | 0.924 |
| C9 | 1.882 | -1.615 | 2.172 | -0.162 | 0.706 | -0.799 |
| C10 | 1.892 | -0.287 | 2.043 | -0.484 | 0.359 | 0.158 |
| C11 | 0.915 | 0.436 | 1.146 | 2.038 | 3.017 | 0.219 |
| C12 | 1.753 | 1.298 | 0.102 | -0.255 | -5.004 | 0.229 |
| F13 | 2.685 | 2.061 | 0.607 | 0.519 | 0.834 | 0.770 |
| F14 | 2.409 | 0.327 | -0.692 | -0.035 | 0.856 | 0.145 |
| C15 | -0.752 | 0.086 | -1.831 | -3.402 | 2.212 | 1.469 |
| C16 | -1.523 | 0.714 | -2.768 | -2.324 | 1.972 | -1.052 |
| H17 | -3.508 | 2.501 | -0.702 | -0.834 | 0.812 | 0.612 |
| H18 | -2.316 | 1.266 | 1.007 | 1.227 | -0.169 | -2.107 |
| H19 | -0.945 | -0.582 | 1.397 | 0.922 | 0.240 | -0.311 |
| H20 | 1.116 | -1.591 | -0.614 | -0.874 | -0.317 | 0.463 |
| H21 | -0.438 | -2.340 | -0.217 | -2.084 | -1.424 | -1.261 |
| H22 | 0.239 | -2.907 | 2.034 | -0.247 | 0.004 | -0.356 |
| H23 | 1.557 | -3.385 | 0.977 | -0.527 | 0.776 | 0.069 |
| H24 | 2.591 | -1.978 | 2.894 | -0.001 | -0.809 | 0.036 |
| H25 | 2.572 | 0.350 | 2.642 | -0.480 | -0.530 | -0.443 |
| H26 | 0.497 | 1.286 | 1.704 | -0.314 | -0.304 | 0.376 |
| H27 | 1.113 | 1.768 | -0.551 | -1.183 | 1.711 | -1.376 |
| H28 | -0.025 | -0.474 | -2.164 | 3.727 | -3.048 | -1.406 |
| H29 | -1.430 | 0.587 | -3.872 | 0.206 | 0.026 | 1.125 |

**CO/C=N/C(=O)CC(C)C**

Energy above the relaxed shape: 1.211 eV

| atom | x (Å) | y (Å) | z (Å) | Fx (eV/Å) | Fy (eV/Å) | Fz (eV/Å) |
| --- | --- | --- | --- | --- | --- | --- |
| C1 | -4.135 | -1.003 | 0.786 | 1.558 | 1.466 | 3.343 |
| O2 | -3.785 | -0.974 | -0.526 | 0.641 | 0.452 | -2.861 |
| C3 | -2.492 | -0.813 | -0.810 | 1.187 | -0.942 | 2.374 |
| N4 | -1.595 | -0.787 | 0.125 | -0.351 | -0.025 | -1.176 |
| C5 | -0.212 | -0.810 | -0.393 | -3.843 | 4.077 | 5.799 |
| O6 | 0.105 | -1.365 | -1.320 | 2.157 | -4.288 | -6.759 |
| C7 | 0.669 | -0.025 | 0.467 | 1.014 | 2.006 | 1.917 |
| C8 | 2.045 | 0.346 | -0.140 | 0.833 | -4.343 | 1.635 |
| C9 | 1.934 | 1.209 | -1.310 | 3.368 | 1.368 | -0.003 |
| C10 | 3.016 | 0.864 | 0.950 | -1.204 | -0.883 | 0.515 |
| H11 | -5.191 | -1.123 | 0.843 | -0.695 | 0.147 | 0.070 |
| H12 | -3.626 | -1.811 | 1.321 | -0.155 | -0.096 | -0.159 |
| H13 | -3.730 | -0.047 | 1.331 | -1.117 | -1.526 | -0.935 |
| H14 | -2.217 | -0.863 | -1.838 | -0.331 | 0.172 | -0.850 |
| H15 | 0.199 | 0.960 | 0.748 | -0.069 | -1.004 | -0.195 |
| H16 | 0.707 | -0.599 | 1.436 | 0.339 | 0.564 | -0.775 |
| H17 | 2.488 | -0.681 | -0.440 | -0.585 | 1.492 | 0.052 |
| H18 | 1.628 | 2.182 | -1.034 | -0.584 | 1.199 | 0.320 |
| H19 | 1.366 | 0.872 | -2.086 | -1.821 | -1.151 | -1.818 |
| H20 | 2.959 | 1.352 | -1.757 | -0.817 | -0.090 | 0.413 |
| H21 | 3.994 | 1.026 | 0.542 | 0.519 | 0.012 | -0.233 |
| H22 | 2.618 | 1.834 | 1.249 | 0.207 | -0.019 | 0.617 |
| H23 | 3.098 | 0.110 | 1.821 | -0.251 | 1.413 | -1.287 |

**N[C@H](CC(F)(F)F)[C@H]1CO1**

Energy above the relaxed shape: 0.421 eV

| atom | x (Å) | y (Å) | z (Å) | Fx (eV/Å) | Fy (eV/Å) | Fz (eV/Å) |
| --- | --- | --- | --- | --- | --- | --- |
| N1 | 1.021 | 1.407 | 0.447 | 3.708 | -0.730 | 1.092 |
| C2 | 0.426 | 0.176 | 0.024 | -2.081 | 0.289 | -2.161 |
| C3 | -1.137 | 0.331 | 0.070 | 1.534 | -0.957 | 3.331 |
| C4 | -1.680 | 1.202 | -0.923 | -2.102 | 0.742 | -2.592 |
| F5 | -1.459 | 0.722 | -2.171 | 0.114 | -0.020 | 0.130 |
| F6 | -1.251 | 2.452 | -0.939 | 0.642 | 0.526 | 0.350 |
| F7 | -3.030 | 1.302 | -0.815 | 0.275 | -0.228 | 0.187 |
| C8 | 0.834 | -0.956 | 0.877 | 0.185 | -0.128 | -0.098 |
| C9 | 1.079 | -2.283 | 0.305 | -0.824 | -0.436 | 0.339 |
| O10 | 2.145 | -1.440 | 0.641 | 1.009 | 0.273 | -0.049 |
| H11 | 2.103 | 1.237 | 0.425 | -2.631 | 0.665 | 0.116 |
| H12 | 0.843 | 2.202 | -0.129 | -0.244 | 0.191 | -0.520 |
| H13 | 0.637 | -0.079 | -1.040 | 0.228 | -0.051 | 0.518 |
| H14 | -1.376 | 0.767 | 1.074 | 0.078 | -0.305 | -0.772 |
| H15 | -1.650 | -0.633 | 0.019 | 0.178 | 0.167 | -0.232 |
| H16 | 0.607 | -0.840 | 1.916 | -0.219 | -0.122 | 0.546 |
| H17 | 0.900 | -2.456 | -0.749 | 0.082 | 0.076 | -0.032 |
| H18 | 0.951 | -3.145 | 0.956 | 0.068 | 0.050 | -0.151 |

**CO/C(CNC(C)=O)=N/CC1CCC1**

Energy above the relaxed shape: 0.445 eV

| atom | x (Å) | y (Å) | z (Å) | Fx (eV/Å) | Fy (eV/Å) | Fz (eV/Å) |
| --- | --- | --- | --- | --- | --- | --- |
| C1 | 3.112 | 1.138 | 0.824 | 0.736 | 0.097 | -0.283 |
| O2 | 2.221 | 0.463 | 1.700 | 0.214 | 0.022 | -0.239 |
| C3 | 0.899 | 0.694 | 1.454 | 1.069 | -2.249 | 2.663 |
| C4 | 0.108 | -0.189 | 2.426 | 0.286 | -0.277 | -1.120 |
| N5 | 0.031 | -1.558 | 1.914 | -1.913 | 1.603 | 0.193 |
| C6 | -1.106 | -2.002 | 1.269 | 4.176 | -2.240 | 0.714 |
| C7 | -0.949 | -3.370 | 0.646 | -0.027 | -0.588 | 1.284 |
| O8 | -2.094 | -1.383 | 1.252 | -3.774 | 2.233 | -0.337 |
| N9 | 0.545 | 1.464 | 0.577 | -0.732 | 1.440 | -2.238 |
| C10 | -0.844 | 1.627 | 0.242 | -0.166 | 1.228 | 0.412 |
| C11 | -1.151 | 1.269 | -1.167 | -0.079 | -0.965 | -1.159 |
| C12 | -0.768 | -0.181 | -1.677 | -1.254 | 1.585 | -0.177 |
| C13 | -0.415 | 0.475 | -3.023 | -0.111 | -0.660 | -0.396 |
| C14 | -0.291 | 1.836 | -2.334 | -1.478 | 0.019 | -0.102 |
| H15 | 4.134 | 0.836 | 1.094 | -0.480 | 0.166 | 0.205 |
| H16 | 2.983 | 2.217 | 0.896 | 0.081 | -0.050 | 0.116 |
| H17 | 2.976 | 0.876 | -0.228 | -0.344 | -0.150 | 0.161 |
| H18 | -0.902 | 0.172 | 2.463 | -0.356 | 0.071 | 0.456 |
| H19 | 0.608 | -0.197 | 3.386 | -0.102 | 0.165 | 0.144 |
| H20 | 0.854 | -2.054 | 1.859 | 1.798 | -1.217 | -0.239 |
| H21 | -0.944 | -3.244 | -0.407 | 0.083 | -0.042 | -1.025 |
| H22 | -0.053 | -3.920 | 0.991 | -0.378 | 0.453 | -0.304 |
| H23 | -1.823 | -3.964 | 0.930 | 0.110 | 0.133 | -0.175 |
| H24 | -1.066 | 2.687 | 0.379 | -0.038 | 0.141 | -0.040 |
| H25 | -1.519 | 1.104 | 0.893 | -0.333 | -0.506 | 0.369 |
| H26 | -2.221 | 1.438 | -1.381 | 0.405 | 0.015 | 0.198 |
| H27 | -1.562 | -0.915 | -1.623 | 0.036 | -0.228 | -0.083 |
| H28 | 0.100 | -0.487 | -1.175 | 1.196 | -0.674 | 0.744 |
| H29 | -1.272 | 0.397 | -3.698 | 0.141 | 0.276 | 0.014 |
| H30 | 0.459 | 0.084 | -3.537 | 0.052 | 0.038 | -0.071 |
| H31 | 0.699 | 2.030 | -2.006 | 0.906 | 0.238 | 0.240 |
| H32 | -0.721 | 2.698 | -2.853 | 0.278 | -0.078 | 0.075 |